**Calculated isomers (gas phase, 298.15 K)**

**C6H12FNO (±0.19 kcal/mol)**

isomer: ΔH relative to the lowest isomer listed (kcal/mol)
- C/N=C(/CF)CCOC: 0.0
- C/N=C(\CF)CCOC: 1.2

**C11H17N (±0.2 kcal/mol)**

- CN(C)[C@H]1C=C[C@H](C2CC2)C=C1: 0.0
- CN(C)[C@H]1C=C[C@@H](C2CC2)C=C1: 0.0

**C16H29NO3 (±0.9 kcal/mol)**

- CC(C)N1CCC[C@@H](CC(=O)[C@@]2([C@H](C)O)CCOC2)C1: 0.0
- CC1(N[C@@H](CO)[C@]23CCCCC[C@H]2CC3)OCCCO1: 17.6

**C6H7F (±0.3 kcal/mol)**

- FC1C=CCC=C1: 0.0
- C=CC(=C)/C=C/F: 19.1
- C=CC1=C[C@@H](F)C1: 23.8
- CC#C/C=C\CF: 30.0
- C#C/C(C)=C\CF: 31.4
- C=CC=C=CCF: 32.2
- C#CC[C@@H](F)C=C: 34.1
- C=C(C)C=C=CF: 35.4
- C=CCC=C=CF: 39.7
- C#C[C@@H]1C[C@H]1CF: 41.0
- F[C@@H]1C=C1C1CC1: 52.0
- C=C(C)[C@@H]1C=C1F: 57.3